Geometry, calculated (isolated molecules, Å, at the energy minimum):

CC#CN[C@@H](OC(F)(F)F)C(=O)O, C6H6F3NO3:

Rotational constants (GHz): 0.903, 0.622, 0.411

19
CC#CN[C@@H](OC(F)(F)F)C(=O)O C6H6F3NO3
H 2.14 1.52 -3.49
O -0.48 0.74 1.30
C 0.05 0.07 -1.54
N -1.05 -0.24 -0.80
F 0.68 -0.27 2.92
C 0.69 0.67 1.96
C -0.87 -0.46 0.58
F 0.91 1.84 2.53
O -3.27 -0.49 0.70
H 2.43 -0.21 -3.71
C 1.04 0.29 -2.19
F 1.72 0.38 1.16
H -1.90 0.25 -1.02
C 2.24 0.57 -2.97
H -0.13 -1.24 0.76
C -2.23 -0.83 1.18
H -2.98 -1.69 2.65
O -2.09 -1.54 2.30
H 3.10 0.63 -2.31

CC#CN[C@@H](SC)C(=O)O, C6H9NO2S:

Rotational constants (GHz): 1.778, 0.654, 0.540

19
CC#CN[C@@H](SC)C(=O)O C6H9NO2S
H -3.54 -0.70 2.71
N -0.54 -0.36 -0.66
O 0.48 -0.07 -3.10
H -0.90 -0.65 -1.55
O 2.25 1.09 -2.42
C 0.50 0.62 -0.81
C -2.22 0.04 1.24
C -3.14 0.25 2.35
C 2.32 -1.18 0.20
C -1.45 -0.15 0.32
C 1.07 0.49 -2.22
H 1.46 -1.84 0.30
H 2.60 1.35 -1.55
H -2.63 0.73 3.18
S 1.78 0.52 0.47
H 3.05 -1.40 0.97
H 2.77 -1.29 -0.78
H -3.98 0.89 2.06
H 0.12 1.65 -0.71